## Electron affinities of radicals (computed, gas phase, 298.15 K, machine-learned potential, ±2 kJ/mol)

radical	anion	electron affinity (kJ/mol)
O=C([S])C1CC1	O=C([S-])C1CC1	278
O=C(S)[C]1CC1	O=C(S)[C-]1CC1	202
[CH2]S(=O)(=O)c1ccc2nc[nH]c2c1	[CH2-]S(=O)(=O)c1ccc2nc[nH]c2c1	229
CS(=O)(=O)c1ccc2c(c1)[N]C=N2	CS(=O)(=O)c1ccc2nc[n-]c2c1	371
[CH2]C(=O)OCCC#CC	[CH2-]C(=O)OCCC#CC	179
C=C(C)CC(C)OC(=O)[CH]CF	C=C(C)CC(C)OC(=O)[CH-]CF	212
[CH2]C(=O)Nc1cccc(OCCN)c1	[CH2-]C(=O)Nc1cccc(OCCN)c1	201
CC(=O)[N]c1cccc(OCCN)c1	CC(=O)[N-]c1cccc(OCCN)c1	266
CC(=O)Nc1cccc(OCC[NH])c1	CC(=O)Nc1cccc(OCC[NH-])c1	110
CC[C]1CC(SC)CCC1=O	CC[C-]1CC(SC)CCC1=O	169
CCC1CC(SC)C[CH]C1=O	CCC1CC(SC)C[CH-]C1=O	180